Calculated bond dissociation enthalpy by substituent (isolated molecules, 298.15 K, from a machine-learned potential, ±0.5 kcal/mol):

substituent: molecule; product; bond dissociation enthalpy (kcal/mol)
H: cyclopentane (C1CCCC1); [CH]1CCCC1 + [H]; 96.1
aminomethyl: aminomethylcyclopentane (NCC1CCCC1); NCC1C[CH]CC1 + [H]; 96.1
benzyl: benzylcyclopentane (c1ccc(CC2CCCC2)cc1); [CH]1CCC(Cc2ccccc2)C1 + [H]; 96.2
methyl: methylcyclopentane (CC1CCCC1); CC1C[CH]CC1 + [H]; 96.2
phenyl: phenylcyclopentane (c1ccc(C2CCCC2)cc1); [CH]1CCC(c2ccccc2)C1 + [H]; 96.2
cyclopropyl: cyclopropylcyclopentane (C1CCC(C2CC2)C1); [CH]1CCC(C2CC2)C1 + [H]; 96.2
vinyl: vinylcyclopentane (C=CC1CCCC1); C=CC1C[CH]CC1 + [H]; 96.2
acetoxy: acetoxycyclopentane (CC(=O)OC1CCCC1); CC(=O)OC1C[CH]CC1 + [H]; 96.6
hydroxy: hydroxycyclopentane (OC1CCCC1); OC1C[CH]CC1 + [H]; 96.6
methoxycarbonyl: methoxycarbonylcyclopentane (COC(=O)C1CCCC1); COC(=O)C1C[CH]CC1 + [H]; 96.6
carboxy: carboxycyclopentane (O=C(O)C1CCCC1); O=C(O)C1C[CH]CC1 + [H]; 96.8
chloro: chlorocyclopentane (ClC1CCCC1); ClC1C[CH]CC1 + [H]; 96.8